Distorted molecules, calculated positions (nm) and forces (kJ/mol/nm, ±9). Atoms in the order of the SMILES, hydrogens last

**C[S@](=O)c1ncccc1[SiH3]**

Energy above the relaxed shape: 959.5 kJ/mol

19
positions, forces
C 0.1624 -0.1881 -0.1606 -6871 2605 2370
S 0.1187 -0.1742 0.0309 -3645 -4522 -770
O -0.0295 -0.2670 0.0347 4008 3123 139
C 0.0755 -0.0073 0.0434 -3894 2512 295
N 0.1824 0.0721 0.0269 -1379 582 -307
C 0.1502 0.1995 0.0175 -5913 1148 1558
C -0.0073 0.2763 0.0428 9282 -25736 1324
C -0.0960 0.1771 0.0496 6444 2234 -1003
C -0.0801 0.0518 0.0667 6471 -9557 -1260
Si -0.2100 -0.0821 0.0693 -1148 -1597 1118
H 0.1763 -0.2860 -0.1849 982 -2190 -543
H 0.0528 -0.1461 -0.1960 2568 -1375 406
H 0.2200 -0.1061 -0.1605 3058 2077 -997
H 0.2196 0.2699 0.0071 3086 2357 -527
H -0.0147 0.3549 0.0312 -2167 23105 -3132
H -0.1785 0.2030 0.0717 -11065 3470 2001
H -0.2016 -0.1724 0.2092 -271 1325 -1971
H -0.2416 -0.1657 -0.0612 369 998 1264
H -0.3244 0.0178 0.0826 88 -557 35

Bond to hydrogen, length, relaxed length, force on H away from its neighbour:
C1–H11 0.1018 0.1087 2369
C1–H12 0.1226 0.1088 -2884
C1–H13 0.1002 0.1087 3456
C6–H14 0.0994 0.1081 3879
C7–H15 0.0798 0.1080 23415
C8–H16 0.0892 0.1083 11731
Si10–H17 0.1667 0.1468 -2385
Si10–H18 0.1582 0.1470 -1644
Si10–H19 0.1525 0.1489 -428

**C=C(C)/C=C\[C@H]([SiH3])C=O**

Energy above the relaxed shape: 29.9 kJ/mol

21
positions, forces
C 0.2363 -0.2074 0.0702 -383 2470 155
C 0.1527 -0.1044 0.0310 1568 -1934 631
C 0.1935 0.0352 0.0614 -1488 -66 1161
C 0.0334 -0.1409 -0.0427 -1175 1731 -217
C -0.0716 -0.0625 -0.0850 1490 -2195 515
C -0.0985 0.0780 -0.0659 725 2167 -169
Si -0.1950 0.1040 0.0935 -434 -840 509
C -0.1802 0.1408 -0.1768 -555 -1516 -1061
O -0.2500 0.0767 -0.2560 990 1071 1267
H 0.3273 -0.1861 0.1269 -333 -56 -252
H 0.2133 -0.3078 0.0518 -325 -1187 -318
H 0.2848 0.0402 0.1148 915 -173 351
H 0.2027 0.0889 -0.0282 129 970 -1172
H 0.1188 0.0848 0.1267 269 -144 -461
H 0.0263 -0.2448 -0.0642 -116 -650 -211
H -0.1501 -0.1152 -0.1344 -430 -262 -354
H -0.0056 0.1408 -0.0524 -915 -526 -173
H -0.1074 0.0675 0.2084 -155 134 -227
H -0.3145 0.0113 0.0923 470 462 -12
H -0.2370 0.2437 0.1028 -95 244 55
H -0.1717 0.2494 -0.1841 -153 299 -18

Bond to hydrogen, length, relaxed length, force on H away from its neighbour:
C1–H10 0.1093 0.1081 -419
C1–H11 0.1046 0.1081 1266
C3–H12 0.1059 0.1088 958
C3–H13 0.1049 0.1091 1509
C3–H14 0.1109 0.1089 -517
C4–H15 0.1063 0.1084 686
C5–H16 0.1067 0.1083 610
C6–H17 0.1129 0.1088 -1066
Si7–H18 0.1490 0.1472 -299
Si7–H19 0.1512 0.1472 -654
Si7–H20 0.1462 0.1477 264
C8–H21 0.1092 0.1105 287